## Calculated bond dissociation enthalpy by substituent (gas phase, 298.15 K, machine-learned potential, ±2 kJ/mol)

substituent	molecule	product	bond dissociation enthalpy (kJ/mol)
mercapto	CSC(CN)CS	CSC(C[NH])CS + [H]	416
carboxy	CSC(CN)CC(=O)O	CSC(C[NH])CC(=O)O + [H]	419
methylsulfonyl	CSC(CN)CS(C)(=O)=O	CSC(C[NH])CS(C)(=O)=O + [H]	419
H	CSC(C)CN	CSC(C)C[NH] + [H]	419
ethyl	CCCC(CN)SC	CCCC(C[NH])SC + [H]	420
methoxycarbonyl	COC(=O)CC(CN)SC	COC(=O)CC(C[NH])SC + [H]	422

substituent	molecule	product	bond dissociation enthalpy (kJ/mol)
isopropyl	CC(C)c1c[nH]c2cc(C(N)=O)ccc12	CC(C)c1c[nH]c2[c]c(C(N)=O)ccc12 + [H]	470
cyclopropyl	NC(=O)c1ccc2c(C3CC3)c[nH]c2c1	NC(=O)c1[c]c2[nH]cc(C3CC3)c2cc1 + [H]	471
amino	NC(=O)c1ccc2c(N)c[nH]c2c1	NC(=O)c1[c]c2[nH]cc(N)c2cc1 + [H]	471
hydroxy	NC(=O)c1ccc2c(O)c[nH]c2c1	NC(=O)c1[c]c2[nH]cc(O)c2cc1 + [H]	471
mercapto	NC(=O)c1ccc2c(S)c[nH]c2c1	NC(=O)c1[c]c2[nH]cc(S)c2cc1 + [H]	472
methoxy	COc1c[nH]c2cc(C(N)=O)ccc12	COc1c[nH]c2[c]c(C(N)=O)ccc12 + [H]	472
bromo	NC(=O)c1ccc2c(Br)c[nH]c2c1	NC(=O)c1[c]c2[nH]cc(Br)c2cc1 + [H]	473
fluoro	NC(=O)c1ccc2c(F)c[nH]c2c1	NC(=O)c1[c]c2[nH]cc(F)c2cc1 + [H]	473
methoxycarbonyl	COC(=O)c1c[nH]c2cc(C(N)=O)ccc12	COC(=O)c1c[nH]c2[c]c(C(N)=O)ccc12 + [H]	474
acetyl	CC(=O)c1c[nH]c2cc(C(N)=O)ccc12	CC(=O)c1c[nH]c2[c]c(C(N)=O)ccc12 + [H]	474
trifluoromethyl	NC(=O)c1ccc2c(C(F)(F)F)c[nH]c2c1	NC(=O)c1[c]c2[nH]cc(C(F)(F)F)c2cc1 + [H]	474
methylsulfonyl	CS(=O)(=O)c1c[nH]c2cc(C(N)=O)ccc12	CS(=O)(=O)c1c[nH]c2[c]c(C(N)=O)ccc12 + [H]	474